Computed tautomeric equilibria (isolated molecules, 298.15 K, machine-learned potential, ±0.5 kcal/mol)

tautomer A: tautomer B, ΔH (A to B) (kcal/mol), ΔG (A to B) (kcal/mol), B at equilibrium (%)
O=C(NCCO)OCC(F)(F)F: OCCN=C(O)OCC(F)(F)F, 19.5, 19.9, <1